Acidities, calculated (gas phase, 298.15 K, ±0.02 eV):

CC(=O)C(C)C=O:

ion formed: atom, deprotonation enthalpy (eV)
CC(=O)[C-](C)C=O: C, 14.668
[CH2-]C(=O)C(C)C=O: C, 15.496

CC(=O)C(C=O)CCCO:

CC(=O)[C-](C=O)CCCO: C, 14.197
[CH2-]C(=O)C(C=O)CCCO: C, 15.069
CC(=O)C(C=O)CCC[O-]: O, 15.719

CC(=O)C(C=O)CO:

CC(=O)[C-](C=O)CO: C, 14.453
[CH2-]C(=O)C(C=O)CO: C, 15.060

CC(=O)C(C=O)Cc1cccs1:

CC(=O)[C-](C=O)Cc1cccs1: C, 14.436
[CH2-]C(=O)C(C=O)Cc1cccs1: C, 15.283

CC(=O)CC(C=O)CC=O:

CC(=O)C[C-](C=O)CC=O: C, 14.979
CC(=O)[CH-]C(C=O)CC=O: C, 15.178
CC(=O)CC(C=O)[CH-]C=O: C, 15.247
[CH2-]C(=O)CC(C=O)CC=O: C, 15.319

CC(=O)CC(C=O)CNC(C)=O:

CC(=O)[CH-]C(C=O)CNC(C)=O: C, 14.948
CC(=O)C[C-](C=O)CNC(C)=O: C, 14.995
[CH2-]C(=O)CC(C=O)CNC(C)=O: C, 15.153
CC(=O)CC(C=O)C[N-]C(C)=O: N, 15.225
[CH2-]C(=O)NCC(C=O)CC(C)=O: C, 15.968

CC(=O)CC(C=O)Cc1ccco1:

CC(=O)C[C-](C=O)Cc1ccco1: C, 15.178
CC(=O)[CH-]C(C=O)Cc1ccco1: C, 15.318
[CH2-]C(=O)CC(C=O)Cc1ccco1: C, 15.505

CC(=O)CC(C=O)c1ccc([N+](=O)[O-])cc1:

CC(=O)C[C-](C=O)c1ccc([N+](=O)[O-])cc1: C, 14.114
CC(=O)[CH-]C(C=O)c1ccc([N+](=O)[O-])cc1: C, 14.937
[CH2-]C(=O)CC(C=O)c1ccc([N+](=O)[O-])cc1: C, 15.198